**Reaction thermochemistry, calculated (gas phase, 298.15 K, machine-learned potential, ±0.8 kcal/mol)**

{"reaction": "C=Cc1c(Cl)ccc2cc(OC)[nH]c12 + hydrogen chloride (Cl) → C=Cc1cccc2cc(OC)[nH]c12 + chlorine (ClCl)", "delta_h_kcal_per_mol": 29.2, "delta_g_kcal_per_mol": 28.6}